**Computed bond lengths and angles (gas phase, atoms numbered as in the SMILES, hydrogens last)**

CCCNC(=O)[C@H](C#N)CNC(C)=O:

{"bond": "C1-C2", "length_angstrom": 1.521}
{"bond": "C2-C3", "length_angstrom": 1.521}
{"bond": "C3-N4", "length_angstrom": 1.453}
{"bond": "N4-C5", "length_angstrom": 1.345}
{"bond": "C5=O6", "length_angstrom": 1.222}
{"bond": "C5-C7", "length_angstrom": 1.538}
{"bond": "C7-C8", "length_angstrom": 1.462}
{"bond": "C8#N9", "length_angstrom": 1.157}
{"bond": "C7-C10", "length_angstrom": 1.539}
{"bond": "C10-N11", "length_angstrom": 1.440}
{"bond": "N11-C12", "length_angstrom": 1.363}
{"bond": "C12-C13", "length_angstrom": 1.507}
{"bond": "C12=O14", "length_angstrom": 1.220}
{"bond": "C1-H15", "length_angstrom": 1.088}
{"bond": "C1-H16", "length_angstrom": 1.090}
{"bond": "C1-H17", "length_angstrom": 1.090}
{"bond": "C2-H18", "length_angstrom": 1.091}
{"bond": "C2-H19", "length_angstrom": 1.092}
{"bond": "C3-H20", "length_angstrom": 1.089}
{"bond": "C3-H21", "length_angstrom": 1.090}
{"bond": "N4-H22", "length_angstrom": 1.006}
{"bond": "C7-H23", "length_angstrom": 1.093}
{"bond": "C10-H24", "length_angstrom": 1.087}
{"bond": "C10-H25", "length_angstrom": 1.086}
{"bond": "N11-H26", "length_angstrom": 1.006}
{"bond": "C13-H27", "length_angstrom": 1.087}
{"bond": "C13-H28", "length_angstrom": 1.088}
{"bond": "C13-H29", "length_angstrom": 1.087}

{"angle": "C1-C2-C3", "value_degrees": 111.4}
{"angle": "C2-C3-N4", "value_degrees": 112.7}
{"angle": "C3-N4-C5", "value_degrees": 121.2}
{"angle": "N4-C5-O6", "value_degrees": 123.5}
{"angle": "N4-C5-C7", "value_degrees": 116.2}
{"angle": "O6-C5-C7", "value_degrees": 120.3}
{"angle": "C5-C7-C8", "value_degrees": 111.5}
{"angle": "C5-C7-C10", "value_degrees": 110.8}
{"angle": "C8-C7-C10", "value_degrees": 111.2}
{"angle": "C7-C8-N9", "value_degrees": 177.4}
{"angle": "C7-C10-N11", "value_degrees": 111.7}
{"angle": "C10-N11-C12", "value_degrees": 119.3}
{"angle": "N11-C12-C13", "value_degrees": 115.7}
{"angle": "N11-C12-O14", "value_degrees": 121.9}

CCNC(=O)[C@H](CC(C)=O)C(C)=O:

{"bond": "C1-C2", "length_angstrom": 1.521}
{"bond": "C2-N3", "length_angstrom": 1.452}
{"bond": "N3-C4", "length_angstrom": 1.351}
{"bond": "C4=O5", "length_angstrom": 1.223}
{"bond": "C4-C6", "length_angstrom": 1.524}
{"bond": "C6-C7", "length_angstrom": 1.521}
{"bond": "C7-C8", "length_angstrom": 1.510}
{"bond": "C8-C9", "length_angstrom": 1.503}
{"bond": "C8=O10", "length_angstrom": 1.216}
{"bond": "C6-C11", "length_angstrom": 1.527}
{"bond": "C11-C12", "length_angstrom": 1.503}
{"bond": "C11=O13", "length_angstrom": 1.210}
{"bond": "C1-H14", "length_angstrom": 1.089}
{"bond": "C1-H15", "length_angstrom": 1.089}
{"bond": "C1-H16", "length_angstrom": 1.090}
{"bond": "C2-H17", "length_angstrom": 1.087}
{"bond": "C2-H18", "length_angstrom": 1.089}
{"bond": "N3-H19", "length_angstrom": 1.008}
{"bond": "C6-H20", "length_angstrom": 1.094}
{"bond": "C7-H21", "length_angstrom": 1.093}
{"bond": "C7-H22", "length_angstrom": 1.093}
{"bond": "C9-H23", "length_angstrom": 1.089}
{"bond": "C9-H24", "length_angstrom": 1.085}
{"bond": "C9-H25", "length_angstrom": 1.091}
{"bond": "C12-H26", "length_angstrom": 1.090}
{"bond": "C12-H27", "length_angstrom": 1.089}
{"bond": "C12-H28", "length_angstrom": 1.085}

{"angle": "C1-C2-N3", "value_degrees": 112.4}
{"angle": "C2-N3-C4", "value_degrees": 120.7}
{"angle": "N3-C4-O5", "value_degrees": 123.6}
{"angle": "N3-C4-C6", "value_degrees": 115.0}
{"angle": "O5-C4-C6", "value_degrees": 121.4}
{"angle": "C4-C6-C7", "value_degrees": 110.3}
{"angle": "C4-C6-C11", "value_degrees": 110.7}
{"angle": "C7-C6-C11", "value_degrees": 111.5}
{"angle": "C6-C7-C8", "value_degrees": 113.9}
{"angle": "C7-C8-C9", "value_degrees": 116.1}
{"angle": "C7-C8-O10", "value_degrees": 122.3}
{"angle": "C9-C8-O10", "value_degrees": 121.6}
{"angle": "C6-C11-C12", "value_degrees": 116.8}
{"angle": "C6-C11-O13", "value_degrees": 121.0}

CCNC(=O)[C@H](CC=O)NC(C)=O:

{"bond": "C1-C2", "length_angstrom": 1.520}
{"bond": "C2-N3", "length_angstrom": 1.452}
{"bond": "N3-C4", "length_angstrom": 1.341}
{"bond": "C4=O5", "length_angstrom": 1.225}
{"bond": "C4-C6", "length_angstrom": 1.530}
{"bond": "C6-C7", "length_angstrom": 1.532}
{"bond": "C7-C8", "length_angstrom": 1.497}
{"bond": "C8=O9", "length_angstrom": 1.211}
{"bond": "C6-N10", "length_angstrom": 1.440}
{"bond": "N10-C11", "length_angstrom": 1.352}
{"bond": "C11-C12", "length_angstrom": 1.507}
{"bond": "C11=O13", "length_angstrom": 1.223}
{"bond": "C1-H14", "length_angstrom": 1.089}
{"bond": "C1-H15", "length_angstrom": 1.089}
{"bond": "C1-H16", "length_angstrom": 1.088}
{"bond": "C2-H17", "length_angstrom": 1.088}
{"bond": "C2-H18", "length_angstrom": 1.088}
{"bond": "N3-H19", "length_angstrom": 1.009}
{"bond": "C6-H20", "length_angstrom": 1.091}
{"bond": "C7-H21", "length_angstrom": 1.095}
{"bond": "C7-H22", "length_angstrom": 1.093}
{"bond": "C8-H23", "length_angstrom": 1.102}
{"bond": "N10-H24", "length_angstrom": 1.008}
{"bond": "C12-H25", "length_angstrom": 1.087}
{"bond": "C12-H26", "length_angstrom": 1.088}
{"bond": "C12-H27", "length_angstrom": 1.087}

{"angle": "C1-C2-N3", "value_degrees": 112.4}
{"angle": "C2-N3-C4", "value_degrees": 121.2}
{"angle": "N3-C4-O5", "value_degrees": 123.7}
{"angle": "N3-C4-C6", "value_degrees": 115.4}
{"angle": "O5-C4-C6", "value_degrees": 120.8}
{"angle": "C4-C6-C7", "value_degrees": 112.4}
{"angle": "C4-C6-N10", "value_degrees": 106.3}
{"angle": "C7-C6-N10", "value_degrees": 110.6}
{"angle": "C6-C7-C8", "value_degrees": 115.6}
{"angle": "C7-C8-O9", "value_degrees": 125.2}
{"angle": "C6-N10-C11", "value_degrees": 121.5}
{"angle": "N10-C11-C12", "value_degrees": 115.9}
{"angle": "N10-C11-O13", "value_degrees": 121.8}
{"angle": "C12-C11-O13", "value_degrees": 122.2}

CCNC(=O)[C@H](O)CF:

{"bond": "C1-C2", "length_angstrom": 1.520}
{"bond": "C2-N3", "length_angstrom": 1.454}
{"bond": "N3-C4", "length_angstrom": 1.343}
{"bond": "C4=O5", "length_angstrom": 1.225}
{"bond": "C4-C6", "length_angstrom": 1.529}
{"bond": "C6-O7", "length_angstrom": 1.398}
{"bond": "C6-C8", "length_angstrom": 1.519}
{"bond": "C8-F9", "length_angstrom": 1.395}
{"bond": "C1-H10", "length_angstrom": 1.089}
{"bond": "C1-H11", "length_angstrom": 1.088}
{"bond": "C1-H12", "length_angstrom": 1.089}
{"bond": "C2-H13", "length_angstrom": 1.088}
{"bond": "C2-H14", "length_angstrom": 1.088}
{"bond": "N3-H15", "length_angstrom": 1.006}
{"bond": "C6-H16", "length_angstrom": 1.095}
{"bond": "O7-H17", "length_angstrom": 0.971}
{"bond": "C8-H18", "length_angstrom": 1.087}
{"bond": "C8-H19", "length_angstrom": 1.089}

{"angle": "C1-C2-N3", "value_degrees": 112.5}
{"angle": "C2-N3-C4", "value_degrees": 121.3}
{"angle": "N3-C4-O5", "value_degrees": 124.0}
{"angle": "N3-C4-C6", "value_degrees": 116.8}
{"angle": "O5-C4-C6", "value_degrees": 119.2}
{"angle": "C4-C6-O7", "value_degrees": 108.8}
{"angle": "C4-C6-C8", "value_degrees": 112.7}
{"angle": "O7-C6-C8", "value_degrees": 107.7}
{"angle": "C6-C8-F9", "value_degrees": 109.7}

CN(C)[C@H](CC(C)(C)C)C(=O)NCC(F)(F)F:

{"bond": "C1-N2", "length_angstrom": 1.457}
{"bond": "N2-C3", "length_angstrom": 1.452}
{"bond": "N2-C4", "length_angstrom": 1.468}
{"bond": "C4-C5", "length_angstrom": 1.535}
{"bond": "C5-C6", "length_angstrom": 1.539}
{"bond": "C6-C7", "length_angstrom": 1.528}
{"bond": "C6-C8", "length_angstrom": 1.527}
{"bond": "C6-C9", "length_angstrom": 1.528}
{"bond": "C4-C10", "length_angstrom": 1.534}
{"bond": "C10=O11", "length_angstrom": 1.216}
{"bond": "C10-N12", "length_angstrom": 1.361}
{"bond": "N12-C13", "length_angstrom": 1.432}
{"bond": "C13-C14", "length_angstrom": 1.511}
{"bond": "C14-F15", "length_angstrom": 1.335}
{"bond": "C14-F16", "length_angstrom": 1.342}
{"bond": "C14-F17", "length_angstrom": 1.333}
{"bond": "C1-H18", "length_angstrom": 1.097}
{"bond": "C1-H19", "length_angstrom": 1.089}
{"bond": "C1-H20", "length_angstrom": 1.089}
{"bond": "C3-H21", "length_angstrom": 1.099}
{"bond": "C3-H22", "length_angstrom": 1.089}
{"bond": "C3-H23", "length_angstrom": 1.089}
{"bond": "C4-H24", "length_angstrom": 1.094}
{"bond": "C5-H25", "length_angstrom": 1.091}
{"bond": "C5-H26", "length_angstrom": 1.093}
{"bond": "C7-H27", "length_angstrom": 1.092}
{"bond": "C7-H28", "length_angstrom": 1.091}
{"bond": "C7-H29", "length_angstrom": 1.091}
{"bond": "C8-H30", "length_angstrom": 1.091}
{"bond": "C8-H31", "length_angstrom": 1.091}
{"bond": "C8-H32", "length_angstrom": 1.088}
{"bond": "C9-H33", "length_angstrom": 1.092}
{"bond": "C9-H34", "length_angstrom": 1.090}
{"bond": "C9-H35", "length_angstrom": 1.091}
{"bond": "N12-H36", "length_angstrom": 1.009}
{"bond": "C13-H37", "length_angstrom": 1.087}
{"bond": "C13-H38", "length_angstrom": 1.089}

{"angle": "C1-N2-C3", "value_degrees": 110.8}
{"angle": "C1-N2-C4", "value_degrees": 112.6}
{"angle": "C3-N2-C4", "value_degrees": 112.3}
{"angle": "N2-C4-C5", "value_degrees": 116.4}
{"angle": "N2-C4-C10", "value_degrees": 108.7}
{"angle": "C5-C4-C10", "value_degrees": 111.7}
{"angle": "C4-C5-C6", "value_degrees": 116.0}
{"angle": "C5-C6-C7", "value_degrees": 110.5}
{"angle": "C5-C6-C8", "value_degrees": 111.6}
{"angle": "C5-C6-C9", "value_degrees": 107.5}
{"angle": "C7-C6-C8", "value_degrees": 109.6}
{"angle": "C7-C6-C9", "value_degrees": 108.6}
{"angle": "C8-C6-C9", "value_degrees": 109.0}
{"angle": "C4-C10-O11", "value_degrees": 123.5}

CN(C)[C@H](CS)C(=O)NCCN:

{"bond": "C1-N2", "length_angstrom": 1.452}
{"bond": "N2-C3", "length_angstrom": 1.459}
{"bond": "N2-C4", "length_angstrom": 1.463}
{"bond": "C4-C5", "length_angstrom": 1.530}
{"bond": "C5-S6", "length_angstrom": 1.811}
{"bond": "C4-C7", "length_angstrom": 1.533}
{"bond": "C7=O8", "length_angstrom": 1.224}
{"bond": "C7-N9", "length_angstrom": 1.348}
{"bond": "N9-C10", "length_angstrom": 1.445}
{"bond": "C10-C11", "length_angstrom": 1.523}
{"bond": "C11-N12", "length_angstrom": 1.459}
{"bond": "C1-H13", "length_angstrom": 1.089}
{"bond": "C1-H14", "length_angstrom": 1.098}
{"bond": "C1-H15", "length_angstrom": 1.089}
{"bond": "C3-H16", "length_angstrom": 1.091}
{"bond": "C3-H17", "length_angstrom": 1.089}
{"bond": "C3-H18", "length_angstrom": 1.098}
{"bond": "C4-H19", "length_angstrom": 1.094}
{"bond": "C5-H20", "length_angstrom": 1.090}
{"bond": "C5-H21", "length_angstrom": 1.087}
{"bond": "S6-H22", "length_angstrom": 1.338}
{"bond": "N9-H23", "length_angstrom": 1.009}
{"bond": "C10-H24", "length_angstrom": 1.089}
{"bond": "C10-H25", "length_angstrom": 1.089}
{"bond": "C11-H26", "length_angstrom": 1.096}
{"bond": "C11-H27", "length_angstrom": 1.092}
{"bond": "N12-H28", "length_angstrom": 1.010}
{"bond": "N12-H29", "length_angstrom": 1.013}

{"angle": "C1-N2-C3", "value_degrees": 111.1}
{"angle": "C1-N2-C4", "value_degrees": 112.5}
{"angle": "C3-N2-C4", "value_degrees": 112.8}
{"angle": "N2-C4-C5", "value_degrees": 115.5}
{"angle": "N2-C4-C7", "value_degrees": 109.6}
{"angle": "C5-C4-C7", "value_degrees": 110.5}
{"angle": "C4-C5-S6", "value_degrees": 113.7}
{"angle": "C4-C7-O8", "value_degrees": 122.3}
{"angle": "C4-C7-N9", "value_degrees": 113.9}
{"angle": "O8-C7-N9", "value_degrees": 123.8}
{"angle": "C7-N9-C10", "value_degrees": 121.1}
{"angle": "N9-C10-C11", "value_degrees": 113.3}
{"angle": "C10-C11-N12", "value_degrees": 110.5}